Vibrations (calculated, gas phase, harmonic)

**NC(=O)/C=C/[C@H]1C[C@H]1[N+](=O)[O-], C6H8N2O3**

Vibrational wavenumbers, cm⁻¹: 34, 49, 84, 114, 139, 207, 236, 272, 326, 360, 404, 500, 513, 562, 630, 664, 720, 784, 829, 842, 870, 896, 921, 952, 1011, 1043, 1083, 1086, 1131, 1134, 1183, 1226, 1258, 1312, 1353, 1370, 1414, 1431, 1482, 1610, 1629, 1705, 1767, 3158, 3159, 3170, 3192, 3243, 3260, 3609, 3747
Zero-point energy: 381 kJ/mol
Entropy at 298.15 K (vibrations below 60 cm^-1 counted as 60): 435.1 J/(mol K)
Rotational constants (GHz): 2.202, 0.528, 0.487

**NC(=O)/C=C/[C@H]1C[C@@H]1[N+](=O)[O-], C6H8N2O3**

Vibrational wavenumbers, cm⁻¹: 32, 59, 82, 109, 132, 202, 205, 221, 293, 364, 457, 489, 532, 561, 644, 685, 725, 732, 838, 867, 886, 904, 951, 978, 1000, 1037, 1087, 1094, 1101, 1119, 1148, 1229, 1255, 1310, 1325, 1392, 1406, 1428, 1485, 1608, 1630, 1709, 1767, 3161, 3167, 3170, 3177, 3244, 3261, 3610, 3750
Zero-point energy: 381 kJ/mol
Entropy at 298.15 K (vibrations below 60 cm^-1 counted as 60): 438.6 J/(mol K)
Rotational constants (GHz): 3.384, 0.410, 0.394

**NC(=O)/C=C\[C@H]1C[C@@H]1[N+](=O)[O-], C6H8N2O3**

Vibrational wavenumbers, cm⁻¹: 33, 34, 69, 112, 161, 181, 224, 291, 318, 348, 428, 487, 524, 575, 676, 713, 724, 744, 820, 829, 874, 900, 913, 992, 1000, 1006, 1079, 1085, 1120, 1148, 1170, 1217, 1283, 1292, 1322, 1379, 1413, 1470, 1490, 1610, 1628, 1697, 1757, 3136, 3155, 3174, 3235, 3239, 3260, 3612, 3753
Zero-point energy: 381 kJ/mol
Entropy at 298.15 K (vibrations below 60 cm^-1 counted as 60): 436.0 J/(mol K)
Rotational constants (GHz): 2.354, 0.527, 0.491

**N[C@H]1C[C@H]1/C=C/C(=O)O, C6H9NO2**

Vibrational wavenumbers, cm⁻¹: 45, 91, 116, 151, 238, 272, 334, 336, 422, 491, 567, 611, 646, 748, 781, 835, 857, 866, 902, 950, 986, 1019, 1034, 1062, 1136, 1140, 1172, 1208, 1249, 1267, 1273, 1308, 1368, 1418, 1435, 1496, 1664, 1701, 1797, 3111, 3152, 3173, 3188, 3199, 3249, 3513, 3598, 3778
Zero-point energy: 388 kJ/mol
Entropy at 298.15 K (vibrations below 60 cm^-1 counted as 60): 395.9 J/(mol K)
Rotational constants (GHz): 4.138, 0.703, 0.650

**N[C@H]1C[C@H]1/C=C\C(F)(F)F, C6H8F3N**

Vibrational wavenumbers, cm⁻¹: 30, 47, 115, 156, 225, 271, 303, 332, 427, 456, 508, 529, 582, 640, 717, 743, 786, 820, 849, 877, 897, 973, 1003, 1033, 1062, 1117, 1134, 1165, 1176, 1214, 1248, 1271, 1275, 1295, 1368, 1424, 1470, 1497, 1663, 1709, 3117, 3152, 3188, 3206, 3221, 3249, 3510, 3595
Zero-point energy: 363 kJ/mol
Entropy at 298.15 K (vibrations below 60 cm^-1 counted as 60): 408.7 J/(mol K)
Rotational constants (GHz): 3.046, 0.661, 0.637

**N[C@H]1C[C@@H]1/C=C\C(F)(F)F, C6H8F3N**

Vibrational wavenumbers, cm⁻¹: 30, 47, 106, 150, 234, 262, 307, 331, 414, 439, 494, 517, 576, 613, 720, 733, 810, 829, 849, 896, 917, 953, 993, 1061, 1086, 1110, 1117, 1172, 1182, 1219, 1240, 1265, 1273, 1297, 1335, 1425, 1468, 1504, 1663, 1710, 3104, 3150, 3152, 3213, 3222, 3250, 3510, 3595
Zero-point energy: 362 kJ/mol
Entropy at 298.15 K (vibrations below 60 cm^-1 counted as 60): 410.5 J/(mol K)
Rotational constants (GHz): 2.822, 0.674, 0.636